**Calculated enthalpies of isomers of C9H13F3O2 (isolated molecules, 298.15 K, ±1 kJ/mol)**

isomer	relative enthalpy (kJ/mol)
C=C[C@H](COC)OC/C=C\C(F)(F)F	11
C=C[C@H](COC)OC/C=C/C(F)(F)F	0